Electron affinities of radicals (calculated, gas phase, 298.15 K, ±0.6 kcal/mol)

radical	anion	electron affinity (kcal/mol)
C=CCN[C](C#CC)C(=O)O	C=CCN[C-](C#CC)C(=O)O	31.2
C=CCN[C](NC(C)=O)C(=O)O	C=CCN[C-](NC(C)=O)C(=O)O	37.5
C=CC[C](Nc1ccncc1)C(=O)O	C=CC[C-](Nc1ccncc1)C(=O)O	44.2
C=CN[C](C(=O)O)c1ccc(C(F)(F)F)cc1	C=CN[C-](C(=O)O)c1ccc(C(F)(F)F)cc1	52.2
C=CN[C](C(=O)O)C(=O)OC	C=CN[C-](C(=O)O)C(=O)OC	58.9
C=C[N]C(C(=O)O)c1ccc(C(F)(F)F)cc1	C=C[N-]C(C(=O)O)c1ccc(C(F)(F)F)cc1	65.4
C=CCC([N]c1ccncc1)C(=O)O	C=CCC([N-]c1ccncc1)C(=O)O	67.6
C=CCNC(C([O])=O)[N+](=O)[O-]	C=CCNC(C(=O)[O-])[N+](=O)[O-]	99.6